Enthalpies of isomers (calculated, gas phase, 298.15 K)

C19H28N2S (±0.3 kcal/mol)

isomer,relative enthalpy (kcal/mol)
NC[C@H]1CCc2ccc(S[C@H]3CC[C@@H]4CCCC[C@H]4C3)nc21,0.0
NC[C@H]1CCc2ccc(S[C@H]3CC[C@H]4CCCC[C@H]4C3)nc21,3.6
NC[C@H]1CCc2ccc(S[C@H]3CC[C@H]4CCCC[C@@H]4C3)nc21,7.9
NC[C@H]1CCc2ccc(S[C@H]3CC[C@@H]4CCCC[C@@H]4C3)nc21,10.1

C16H16ClN (±0.3 kcal/mol)

isomer,relative enthalpy (kcal/mol)
C/N=C(\CCc1ccccc1)c1ccc(Cl)cc1,0.0
C/N=C(/CCc1ccccc1)c1ccc(Cl)cc1,1.0

C7H11BClF3N6O4 (±0.3 kcal/mol)

isomer,relative enthalpy (kcal/mol)
CN(c1nnon1)[C@]1(B(O)O)C[C@](Cl)(OC(F)(F)F)NCN1,0.0
CN(c1nnon1)[C@]1(B(O)O)C[C@@](Cl)(OC(F)(F)F)NCN1,3.2

C12H23NSi (±0.6 kcal/mol)

isomer,relative enthalpy (kcal/mol)
C[Si](C)(C)[C@]12CCC[C@]13CNC[C@@H]3C2,0.0
C=C[C@H](N/C=C/C1CCC1)[Si](C)(C)C,32.3